## Computed deprotonation enthalpies of CSCC(=O)NCB(O)O (isolated molecules, 298.15 K, from a machine-learned potential, ±0.5 kcal/mol)

ion formed	atom	deprotonation enthalpy (kcal/mol)
CSCC(=O)[N-]CB(O)O	N	347.2
CS[CH-]C(=O)NCB(O)O	C	352.5
CSCC(=O)NCB([O-])O	O	359.1